## Bond strengths (computed, gas phase, 298.15 K, some bonds left out, from a machine-learned potential, ±0.5 kcal/mol)

### COC(=O)COS(=O)(=O)O

bond: radicals formed, bond dissociation enthalpy (kcal/mol)
O-H: COC(=O)COS([O])(=O)=O + [H] (hydrogen atom), 115.3
C-O: C[O] (methoxy radical) + O=[C]COS(=O)(=O)O, 104.3
C-H: [CH2]OC(=O)COS(=O)(=O)O + [H] (hydrogen atom), 101.0
O-S: COC(=O)CO[S](=O)=O + [OH] (hydroxyl radical), 96.7
C-C: CO[C]=O + [CH2]OS(=O)(=O)O, 96.7
C-O: [CH3] (methyl radical) + [O]C(=O)COS(=O)(=O)O, 94.7
C-H: COC(=O)[CH]OS(=O)(=O)O + [H] (hydrogen atom), 94.0
O-S: COC(=O)C[O] + O=[S](=O)O, 89.8
C-O: [CH2]C(=O)OC + [O]S(=O)(=O)O, 87.5

### COCCOS(=O)(=O)O

O-H: COCCOS([O])(=O)=O + [H] (hydrogen atom), 114.4
C-H: COC[CH]OS(=O)(=O)O + [H] (hydrogen atom), 100.7
C-H: [CH2]OCCOS(=O)(=O)O + [H] (hydrogen atom), 99.2
O-S: COCCO[S](=O)=O + [OH] (hydroxyl radical), 96.9
C-H: CO[CH]COS(=O)(=O)O + [H] (hydrogen atom), 96.9
C-O: [CH2]COC + [O]S(=O)(=O)O, 95.4
C-C: [CH2]OC + [CH2]OS(=O)(=O)O, 93.3
C-O: C[O] (methoxy radical) + [CH2]COS(=O)(=O)O, 90.8
O-S: COCC[O] + O=[S](=O)O, 89.4
C-O: [CH3] (methyl radical) + [O]CCOS(=O)(=O)O, 87.6

### CS(=O)COS(=O)(=O)O

C-H: [CH2]S(=O)COS(=O)(=O)O + [H] (hydrogen atom), 103.5
C-H: CS(=O)[CH]OS(=O)(=O)O + [H] (hydrogen atom), 100.3
O-S: CS(=O)CO[S](=O)=O + [OH] (hydroxyl radical), 99.9
C-O: [CH2]S(C)=O + [O]S(=O)(=O)O, 94.7
C-S: [CH3] (methyl radical) + O=[S]COS(=O)(=O)O, 61.3
C-S: C[S]=O + [CH2]OS(=O)(=O)O, 60.7